A relaxed molecule: computed positions (Å); atoms in no particular order

atom  x (Å)   y (Å)   z (Å)
N1    0.202   -1.682  1.545
C2    0.154   2.630   -0.524
H3    -3.126  1.943   -2.436
C4    -0.914  3.509   -0.398
H5    1.073   2.830   0.012
H6    -1.210  0.385   -2.649
C7    0.255   -0.721  0.504
C8    1.216   0.537   -1.429
H9    0.036   -4.705  2.480
H10   -0.840  4.389   0.223
C11   0.436   -3.746  2.793
H12   1.377   -3.929  3.310
H13   -0.260  -3.266  3.477
H14   2.164   1.076   -1.363
C15   -2.090  3.244   -1.088
O16   1.393   -3.392  0.640
Cl17  -3.430  4.330   -0.935
C18   0.721   -2.929  1.561
C19   -2.205  2.126   -1.901
H20   -0.360  -1.429  2.338
C21   0.065   1.496   -1.331
C22   -1.125  1.259   -2.017
O23   2.397   -1.242  -0.432
H24   -0.610  -0.081  0.460
H25   1.215   0.039   -2.401
C26   1.254   -0.533  -0.372
H27   2.211   -2.136  -0.065

Bonds of each atom but hydrogen, with their lengths:
N1: C7 1.418, C18 1.351, H20 1.004
C2: C4 1.389, H5 1.083, C21 1.395
C4: C2 1.389, H10 1.080, C15 1.389
C7: N1 1.418, H24 1.077, C26 1.342
C8: H14 1.093, C21 1.501, H25 1.092, C26 1.505
C11: H9 1.085, H12 1.089, H13 1.088, C18 1.506
C15: C4 1.389, Cl17 1.732, C19 1.387
O16: C18 1.231
Cl17: C15 1.732
C18: N1 1.351, C11 1.506, O16 1.231
C19: H3 1.081, C15 1.387, C22 1.390
C21: C2 1.395, C8 1.501, C22 1.394
C22: H6 1.082, C19 1.390, C21 1.394
O23: C26 1.346, H27 0.984
C26: C7 1.342, C8 1.505, O23 1.346

Double bonds: C7=C26, O16=C18
Aromatic bonds: C2:C4, C2:C21, C4:C15, C15:C19, C19:C22, C21:C22

C7=C26 Z: N1 and O23 on the same side

SMILES: CC(=O)N/C=C(\O)Cc1ccc(Cl)cc1

Atoms in the order of the SMILES: C11, C18, O16, N1, C7, C26, O23, C8, C21, C2, C4, C15, Cl17, C19, C22